Reaction enthalpies from bond strengths (calculated, isolated molecules, 298.15 K, bond dissociation enthalpies in kJ/mol, machine-learned potential, ±1.8 kJ/mol):

OCc1nn[nH]n1 + hydrogen, [H][H] -> c1nn[nH]n1 + methanol, CO; broken C-C in OCc1nn[nH]n1 459.4, H-H in hydrogen, [H][H] 435.4; formed C-H in c1nn[nH]n1 510.0, C-H in methanol, CO 401.6; ΔH 894.8 - 911.6 = -16.8 kJ/mol